Bonds broken and formed, computed (gas phase, 298.15 K, bond dissociation enthalpies in kJ/mol, machine-learned potential, ±2 kJ/mol):

CN(C)C=CC(C)(C)C + methane (C) → ethane (CC) + CC(C)C=CN(C)C: ΔH 19 kJ/mol
  broken: C-C in CN(C)C=CC(C)(C)C 301, C-H in methane (C) 438
  formed: C-C in ethane (CC) 377, C-H in CC(C)C=CN(C)C 343